Reaction enthalpies from bond strengths (calculated, isolated molecules, 298.15 K, bond dissociation enthalpies in kJ/mol, ±2 kJ/mol):

Sc1ncccn1 + chloromethane, CCl → methane, C + Sc1ncc(Cl)cn1
Broken: H-C in Sc1ncccn1 482, C-Cl in chloromethane, CCl 350
Formed: H-C in methane, C 438, C-Cl in Sc1ncc(Cl)cn1 406
ΔH = 832 - 844 = -12 kJ/mol

O=Cc1cocc1S + methane, C → Cc1cocc1C=O + hydrogen sulfide, S
Broken: C-S in O=Cc1cocc1S 402, C-H in methane, C 438
Formed: C-C in Cc1cocc1C=O 472, S-H in hydrogen sulfide, S 380
ΔH = 840 - 852 = -12 kJ/mol

O=C(CO)OC[N+](=O)[O-] + ammonia, N → N[N+](=O)[O-] + COC(=O)CO
Broken: N-C in O=C(CO)OC[N+](=O)[O-] 244, N-H in ammonia, N 449
Formed: N-N in N[N+](=O)[O-] 215, C-H in COC(=O)CO 418
ΔH = 693 - 633 = 60 kJ/mol